Conformers of CO[C@@](O)(CN(C)C)C(F)F (computed, gas phase, atoms numbered as in the SMILES, hydrogens last, ±0.004 eV)

conformer  shape                                                                                                                       energy above the lowest (eV)
1          C1-O2-C3-O4 55°; O2-C3-O4-H15 95°; O2-C3-C5-N6 -86°; C3-C5-N6-C7 -150°; O2-C3-C9-F10 -172°; hydrogen bond O4-H···N6 1.96 Å  0.000
2          C1-O2-C3-O4 -55°; O2-C3-O4-H15 -66°; O2-C3-C5-N6 66°; C3-C5-N6-C7 -85°; O2-C3-C9-F10 71°                                    0.085
3          C1-O2-C3-O4 -65°; O2-C3-O4-H15 -58°; O2-C3-C5-N6 166°; C3-C5-N6-C7 87°; O2-C3-C9-F10 -59°                                   0.151
4          C1-O2-C3-O4 57°; O2-C3-O4-H15 -84°; O2-C3-C5-N6 175°; C3-C5-N6-C7 -148°; O2-C3-C9-F10 77°                                   0.175
5          C1-O2-C3-O4 -63°; O2-C3-O4-H15 -63°; O2-C3-C5-N6 56°; C3-C5-N6-C7 -134°; O2-C3-C9-F10 -176°                                 0.193